## Heats of reaction, calculated (isolated molecules, 298.15 K, from a machine-learned potential, ±3 kJ/mol)

reaction	type	heat of reaction (kJ/mol)	ΔG (kJ/mol)	log10 K
CCCc1c[nH]c(=O)nc1N → Nc1nc(=O)[nH]cc1C1CC1 + hydrogen ([H][H])	reverse of the opening of the three-membered ring with hydrogen	145	113	-19.8
Nc1nc(=O)[nH]c(Cl)c1C1CC1 + hydrogen chloride (Cl) → Nc1nc(=O)[nH]cc1C1CC1 + chlorine (ClCl)	reverse of the chlorination of the aromatic ring	115	113	-19.8
Nc1nc(=O)[nH]cc1C1(Cl)CC1 + hydrogen chloride (Cl) → Nc1nc(=O)[nH]cc1C1CC1 + chlorine (ClCl)	reverse of the chlorination of a saturated carbon	122	119	-20.8
CC(C)c1c[nH]c(=O)nc1N → Nc1nc(=O)[nH]cc1C1CC1 + hydrogen ([H][H])	reverse of the opening of the three-membered ring with hydrogen	147	113	-19.8
Nc1nc(=O)[nH]cc1C1CC1Cl + hydrogen chloride (Cl) → Nc1nc(=O)[nH]cc1C1CC1 + chlorine (ClCl)	reverse of the chlorination of a saturated carbon	118	117	-20.5
Nc1nc(=O)[nH]c([N+](=O)[O-])c1C1CC1 + water (O) → Nc1nc(=O)[nH]cc1C1CC1 + nitric acid (O[N+](=O)[O-])	reverse of the nitration of the aromatic ring with nitric acid	95	89	-15.6